Relaxed molecules: calculated positions (Å); atoms in the order of the SMILES, hydrogens last

**CC(=O)c1cccc(/C=C/CO)c1**

25
CC(=O)c1cccc(/C=C/CO)c1
C -3.12 -2.77 -1.63
C -2.72 -1.45 -1.02
O -3.54 -0.57 -0.85
C -1.29 -1.25 -0.63
C -0.33 -2.24 -0.80
C 0.99 -2.00 -0.42
C 1.34 -0.78 0.13
C 0.39 0.23 0.32
C 0.71 1.54 0.89
C 1.93 2.00 1.20
C 2.16 3.36 1.77
O 3.02 4.14 0.94
C -0.93 -0.03 -0.06
H -2.55 -2.95 -2.55
H -2.91 -3.59 -0.95
H -4.18 -2.74 -1.86
H -0.59 -3.19 -1.24
H 1.74 -2.76 -0.56
H 2.37 -0.61 0.43
H -0.14 2.20 1.06
H 2.82 1.40 1.03
H 1.21 3.87 1.93
H 2.68 3.30 2.73
H 2.63 4.16 0.06
H -1.69 0.73 0.06

Bonds of each atom but hydrogen, with their lengths:
C1: C2 1.51, H14 1.10, H15 1.09, H16 1.09
C2: C1 1.51, O3 1.21, C4 1.50
O3: C2 1.21
C4: C2 1.50, C5 1.39, C13 1.39
C5: C4 1.39, C6 1.39, H17 1.08
C6: C5 1.39, C7 1.38, H18 1.08
C7: C6 1.38, C8 1.40, H19 1.09
C8: C7 1.40, C9 1.46, C13 1.40
C9: C8 1.46, C10 1.34, H20 1.09
C10: C9 1.34, C11 1.49, H21 1.09
C11: C10 1.49, O12 1.43, H22 1.09, H23 1.09
O12: C11 1.43, H24 0.96
C13: C4 1.39, C8 1.40, H25 1.08

Angles: C1–C2–O3 121°, C1–C2–C4 118°, O3–C2–C4 121°, C2–C4–C5 122°, C2–C4–C13 118°, C5–C4–C13 120°, C4–C5–C6 120°, C5–C6–C7 120°, C6–C7–C8 121°, C7–C8–C9 123°, C7–C8–C13 118°, C9–C8–C13 119°, C8–C9–C10 127°, C9–C10–C11 123°, C10–C11–O12 112°, C4–C13–C8 121°

C9=C10 E: C8 and C11 on opposite sides

**N#C/C=C/OC(F)(F)F**

11
N#C/C=C/OC(F)(F)F
N -2.52 -2.58 -1.13
C -1.51 -2.04 -0.94
C -0.26 -1.40 -0.72
C -0.21 -0.23 -0.10
O 1.01 0.37 0.10
C 0.98 1.56 0.74
F 2.22 1.99 0.84
F 0.45 1.46 1.95
F 0.26 2.46 0.07
H 0.64 -1.89 -1.07
H -1.08 0.30 0.27

Bonds of each atom but hydrogen, with their lengths:
N1: C2 1.16
C2: N1 1.16, C3 1.42
C3: C2 1.42, C4 1.33, H10 1.08
C4: C3 1.33, O5 1.37, H11 1.08
O5: C4 1.37, C6 1.35
C6: O5 1.35, F7 1.32, F8 1.32, F9 1.33
F7: C6 1.32
F8: C6 1.32
F9: C6 1.33

Angles: N1–C2–C3 179°, C2–C3–C4 120°, C3–C4–O5 119°, C4–O5–C6 116°, O5–C6–F7 108°, O5–C6–F8 112°, O5–C6–F9 112°, F7–C6–F8 109°, F7–C6–F9 109°, F8–C6–F9 107°

C3=C4 E: C2 and O5 on opposite sides